Calculated vibrations (gas phase, harmonic):

**c1ncc2ccc(/N=N/c3cnsc3)cc2n1, C11H7N5S**

Frequencies (harmonic, cm-1): 22, 44, 60, 97, 153, 178, 181, 263, 290, 359, 395, 404, 475, 489, 503, 527, 556, 566, 632, 641, 660, 692, 714, 786, 797, 801, 815, 832, 847, 881, 920, 924, 948, 952, 987, 987, 1002, 1009, 1090, 1133, 1150, 1172, 1224, 1238, 1263, 1282, 1341, 1388, 1398, 1414, 1423, 1437, 1472, 1514, 1526, 1554, 1607, 1628, 1663, 3150, 3185, 3193, 3210, 3226, 3232, 3252
Zero-point energy: 105.4 kcal/mol
Entropy at 298.15 K (vibrations below 60 cm^-1 counted as 60): 478.1 J/(mol K)
Rotational constants (GHz): 1.698, 0.157, 0.145

**COc1nnc2c(S(C)(=O)=O)c(CF)oc2c1/C(O)=C\C=O, C12H11FN2O6S**

Frequencies (harmonic, cm-1): 35, 39, 41, 53, 63, 76, 102, 119, 126, 158, 160, 184, 206, 214, 222, 230, 253, 267, 296, 306, 327, 342, 368, 371, 398, 423, 450, 468, 486, 519, 535, 558, 575, 597, 638, 660, 709, 722, 729, 785, 794, 816, 837, 875, 967, 984, 989, 992, 1015, 1040, 1069, 1095, 1122, 1161, 1178, 1185, 1190, 1207, 1214, 1218, 1278, 1298, 1323, 1356, 1362, 1387, 1396, 1413, 1424, 1429, 1450, 1458, 1469, 1494, 1502, 1506, 1509, 1581, 1647, 1681, 1698, 1736, 2955, 3055, 3071, 3083, 3160, 3164, 3175, 3175, 3185, 3202, 3754
Zero-point energy: 146.0 kcal/mol
Entropy at 298.15 K (vibrations below 60 cm^-1 counted as 60): 629.9 J/(mol K)
Rotational constants (GHz): 0.358, 0.200, 0.144

**C#C/C(=C/C=C)C(=O)P(C)C, C9H11OP**

Frequencies (harmonic, cm-1): 29, 66, 105, 118, 145, 152, 162, 173, 191, 228, 252, 272, 317, 329, 413, 467, 484, 575, 605, 616, 664, 666, 687, 718, 738, 834, 886, 919, 932, 950, 950, 974, 1031, 1039, 1131, 1232, 1316, 1317, 1331, 1349, 1450, 1462, 1465, 1477, 1481, 1598, 1657, 1691, 2151, 3036, 3041, 3122, 3129, 3143, 3145, 3147, 3151, 3221, 3248, 3459
Zero-point energy: 106.7 kcal/mol
Entropy at 298.15 K (vibrations below 60 cm^-1 counted as 60): 478.6 J/(mol K)
Rotational constants (GHz): 1.315, 0.668, 0.506

**CC(=O)O[C@H]1C[C@@H](Cc2ccccc2)C(=O)O1, C13H14O4**

Frequencies (harmonic, cm-1): 40, 47, 55, 60, 77, 87, 105, 133, 186, 196, 249, 327, 359, 390, 403, 414, 486, 499, 528, 586, 607, 627, 633, 660, 714, 736, 758, 772, 794, 825, 865, 882, 911, 937, 952, 982, 993, 1009, 1018, 1028, 1035, 1050, 1074, 1076, 1102, 1109, 1128, 1171, 1175, 1203, 1213, 1223, 1241, 1258, 1301, 1302, 1336, 1353, 1369, 1377, 1392, 1409, 1426, 1477, 1484, 1488, 1490, 1492, 1534, 1631, 1654, 1822, 1850, 3050, 3064, 3075, 3091, 3100, 3139, 3141, 3152, 3164, 3177, 3183, 3186, 3195, 3204
Zero-point energy: 157.4 kcal/mol
Entropy at 298.15 K (vibrations below 60 cm^-1 counted as 60): 525.4 J/(mol K)
Rotational constants (GHz): 0.560, 0.520, 0.348